**Geometry of COC[C@@H](CC=O)Cc1ccc(N)cc1, C12H17NO2 (computed, gas phase, Å, at the energy minimum)**

Rotational constants (GHz): 0.843, 0.352, 0.265

32
COC[C@@H](CC=O)Cc1ccc(N)cc1 C12H17NO2
C 2.91 -0.52 -1.85
O 1.63 -1.07 -1.62
C 0.62 -0.08 -1.72
C -0.71 -0.69 -1.34
C -1.08 -1.83 -2.29
C -2.53 -2.21 -2.26
O -3.39 -1.62 -1.65
C -0.72 -1.18 0.11
C -0.45 -0.07 1.10
C -1.45 0.84 1.43
C -1.20 1.89 2.31
C 0.06 2.05 2.88
N 0.30 3.06 3.82
C 1.07 1.14 2.55
C 0.81 0.10 1.67
H 2.97 -0.09 -2.86
H 3.14 0.26 -1.12
H 3.63 -1.33 -1.76
H 0.58 0.30 -2.75
H 0.85 0.76 -1.06
H -1.46 0.09 -1.44
H -0.48 -2.72 -2.08
H -0.85 -1.57 -3.33
H -2.80 -3.09 -2.87
H 0.04 -1.96 0.22
H -1.69 -1.63 0.32
H -2.43 0.73 1.00
H -1.99 2.58 2.57
H 1.26 3.34 3.89
H -0.30 3.86 3.72
H 2.05 1.24 3.00
H 1.60 -0.60 1.43